Bond strengths (computed, gas phase, 298.15 K, ±1.9 kJ/mol)

**2-methylthiopyridine, CSc1ccccn1**

bond	radicals formed	bond dissociation enthalpy (kJ/mol)
C-S	methyl radical, [CH3] + [S]c1ccccn1	309
C-S	C[S] + [c]1ccccn1	353
C-H	[CH2]Sc1ccccn1 + hydrogen atom, [H]	396
C-H	CSc1ccc[c]n1 + hydrogen atom, [H]	450
C-H	CSc1c[c]ccn1 + hydrogen atom, [H]	469
C-H	CSc1[c]cccn1 + hydrogen atom, [H]	475
C-H	CSc1cc[c]cn1 + hydrogen atom, [H]	477

**O=C(O)CCC(F)F**

bond	radicals formed	bond dissociation enthalpy (kJ/mol)
C-C	[CH2]C(=O)O + [CH2]C(F)F	371
C-C	O=[C]O + [CH2]CC(F)F	389
C-H	O=C(O)[CH]CC(F)F + hydrogen atom, [H]	398
C-C	[CH2]CC(=O)O + F[CH]F	401
C-H	O=C(O)C[CH]C(F)F + hydrogen atom, [H]	425
C-H	O=C(O)CC[C](F)F + hydrogen atom, [H]	425
C-O	O=[C]CCC(F)F + hydroxyl radical, [OH]	459
O-H	[O]C(=O)CCC(F)F + hydrogen atom, [H]	462
C-F	O=C(O)CC[CH]F + fluorine atom, [F]	508